# Isomers (calculated, gas phase, 298.15 K)

## C16H28BrNOS (±1.3 kJ/mol)

{"isomer": "C=C[C@H]1CCC[C@H](Br)[C@H]1N(C)[C@@H]1CCC[C@H](S)O[C@@H]1C", "enthalpy_above_the_lowest_of_these_kj_per_mol": 28.9}
{"isomer": "C=C[C@H]1CCC[C@H](Br)[C@@H]1N(C)[C@H]1CCC[C@H](S)O[C@H]1C", "enthalpy_above_the_lowest_of_these_kj_per_mol": 17.1}
{"isomer": "C=C[C@H]1CCC[C@H](Br)[C@@H]1N(C)[C@H]1CCC[C@H](S)O[C@@H]1C", "enthalpy_above_the_lowest_of_these_kj_per_mol": 0.0}

## C4H11BO2Si (±1.5 kJ/mol)

{"isomer": "C=CCC[SiH2]B(O)O", "enthalpy_above_the_lowest_of_these_kj_per_mol": 30.2}
{"isomer": "C=C(C)C[SiH2]B(O)O", "enthalpy_above_the_lowest_of_these_kj_per_mol": 0.0}

## C16H27N3O2Si (±4 kJ/mol)

{"isomer": "C#Cc1cnc(NO)n1CCC[C@H]1OCCC[C@@H]1[Si](C)(C)C", "enthalpy_above_the_lowest_of_these_kj_per_mol": 142.3}
{"isomer": "C[Si](C)(C)/C(=C/[C@H]1N[C@H]2CCNCCC[C@H]2O1)c1cnoc1", "enthalpy_above_the_lowest_of_these_kj_per_mol": 65.8}
{"isomer": "C[Si](C)(C)c1cc(CO[C@]23CCC[C@@H]2C[C@@H](O)CC3)nnn1", "enthalpy_above_the_lowest_of_these_kj_per_mol": 0.0}

## C5H6N4OS (±2 kJ/mol)

{"isomer": "ONc1n[nH]nc1CC#CS", "enthalpy_above_the_lowest_of_these_kj_per_mol": 363.3}
{"isomer": "CC(=O)N/C=C\\c1nnsn1", "enthalpy_above_the_lowest_of_these_kj_per_mol": 0.0}

## C8H14F2O2Si (±1 kJ/mol)

{"isomer": "C[Si](C)(C)[C@H]1C(=O)OC[C@H]1C(F)F", "enthalpy_above_the_lowest_of_these_kj_per_mol": 11.4}
{"isomer": "C[Si](C)(C)[C@H]1C(=O)OC[C@@H]1C(F)F", "enthalpy_above_the_lowest_of_these_kj_per_mol": 0.0}

## C8H14N2O3 (±2 kJ/mol)

{"isomer": "COC(=O)CNC(=O)[C@H](N)C1CC1", "enthalpy_above_the_lowest_of_these_kj_per_mol": 83.7}
{"isomer": "C=C(C)CNC(=O)[C@H](N)C(=O)OC", "enthalpy_above_the_lowest_of_these_kj_per_mol": 49.7}
{"isomer": "C=C(C)[C@H](N)C(=O)NCC(=O)OC", "enthalpy_above_the_lowest_of_these_kj_per_mol": 48.0}
{"isomer": "CC(=O)CCNC(=O)[C@H](N)C(C)=O", "enthalpy_above_the_lowest_of_these_kj_per_mol": 0.0}

## C5H9ClO (±1.4 kJ/mol)

{"isomer": "CCO[C@H]1C[C@@H]1Cl", "enthalpy_above_the_lowest_of_these_kj_per_mol": 124.0}
{"isomer": "OCC/C=C/CCl", "enthalpy_above_the_lowest_of_these_kj_per_mol": 57.4}
{"isomer": "C=C(C)[C@H](Cl)CO", "enthalpy_above_the_lowest_of_these_kj_per_mol": 42.0}
{"isomer": "O=CCCCCCl", "enthalpy_above_the_lowest_of_these_kj_per_mol": 7.8}
{"isomer": "CC[C@H](Cl)CC=O", "enthalpy_above_the_lowest_of_these_kj_per_mol": 0.0}

## C11H19NO3SSi (±1.1 kJ/mol)

{"isomer": "C[C@H]1C[C@@](O)([Si](C)(C)C[C@H](O)c2ccon2)S1", "enthalpy_above_the_lowest_of_these_kj_per_mol": 5.3}
{"isomer": "C[C@H]1C[C@@](O)([Si](C)(C)C[C@@H](O)c2ccon2)S1", "enthalpy_above_the_lowest_of_these_kj_per_mol": 3.7}
{"isomer": "C[C@H]1C[C@](O)([Si](C)(C)C[C@@H](O)c2ccon2)S1", "enthalpy_above_the_lowest_of_these_kj_per_mol": 1.2}
{"isomer": "C[C@H]1C[C@](O)([Si](C)(C)C[C@H](O)c2ccon2)S1", "enthalpy_above_the_lowest_of_these_kj_per_mol": 0.0}